## Geometry, calculated (gas phase, Å, at the energy minimum)

28
C9H16F2S
H 1.1147 -1.7613 0.2663
C 0.0334 0.2297 1.9360
H 1.0466 0.6468 -4.1667
C -1.4757 -0.7163 0.3173
H -1.6194 1.3936 -0.2052
C -0.5656 -1.1159 1.4921
H 0.7945 2.3447 -4.6129
F 0.3165 -0.5733 -1.9456
H 1.5373 1.1546 3.1784
H -2.4895 -0.5248 0.6652
H 0.9794 -0.4058 3.7788
C -0.5442 0.4690 -1.7346
H 1.2419 0.5165 0.1716
C 0.3656 1.4894 -4.0974
H -0.0052 -3.0415 0.7020
H -0.5943 1.2431 -4.5404
C -0.8820 0.5931 -0.2677
H -1.1587 -1.5467 2.3013
C 0.3319 0.9298 0.6112
F -1.6655 0.1321 -2.4396
H 1.1241 -2.4240 1.9037
C 0.4830 -2.1393 1.0703
H 2.0732 -0.3283 2.3966
S 0.1588 1.9935 -2.3794
H -1.5372 -1.5035 -0.4326
C 1.2227 0.1558 2.8762
H -0.7694 0.7866 2.4322
H 0.4832 2.0026 0.7228
SMILES: CSC(F)(F)[C@@H]1C[C@H](C)[C@H](C)C1

39
C13H21F2NOS
H -0.2660 -1.2236 1.5079
H 1.9370 1.9256 -0.2624
C -0.1094 2.0052 0.2825
H 0.9085 0.9791 1.8521
H -0.8898 3.4838 2.7270
C -0.4518 -1.4695 -2.2312
H 1.8756 0.1917 -1.8902
S 1.3142 -3.7629 0.7490
C 0.8388 -0.7638 -0.2862
C -0.9935 3.7924 1.6823
H 1.4990 -2.2235 -1.6957
F 0.0124 -4.2390 -1.4602
C 0.9433 0.3499 -1.3401
H -1.2407 -0.5009 0.2498
H 0.8971 2.4935 -1.5596
C -0.2224 0.0565 -2.3015
H -0.2997 -1.9596 -3.1899
C -1.1037 5.2900 1.6547
C 0.5359 -5.3143 1.2357
C 0.9758 1.7564 -0.7547
C 0.1366 -3.2586 -0.5136
H 0.0090 0.3919 -3.3113
H -0.8281 1.0986 2.1050
N 0.0972 3.3214 0.8690
C -0.2601 -0.4594 0.7315
H 0.5157 -6.0088 0.4018
F -1.1141 -3.1528 0.0254
O -0.4865 5.9936 0.8932
H -1.9797 3.4168 1.3550
H 0.2817 4.0127 0.1511
H -1.8188 5.7252 2.3732
C -0.0611 0.9198 1.3489
H -0.4675 -5.1334 1.6084
H -1.1197 0.5894 -1.9879
H 1.1506 -5.7221 2.0339
H 1.7852 -0.8780 0.2490
H -1.4664 -1.6981 -1.9103
C 0.5640 -1.9758 -1.1881
H -1.0986 1.9505 -0.2036
SMILES: CSC(F)(F)[C@H]1CC[C@H]2C[C@H](NCC=O)CC[C@H]21

39
C13H21F2NOS
H 3.3934 -1.1029 0.5526
H 0.8291 -2.0229 1.8890
H -0.7689 -2.7618 -1.0371
C 1.4332 -1.9305 0.9832
H -4.0200 0.1730 -1.4877
C -1.0473 0.1521 -1.7393
C -0.8151 -1.9242 -0.3370
H -4.6130 0.2953 -3.9102
C 2.5366 -0.8817 1.1874
H 1.1430 -1.3927 -1.0630
S 3.5744 2.0083 2.2944
H 0.7395 1.3490 -1.5020
H -0.5104 -0.3779 -2.5301
H 2.4778 0.9118 -0.0654
H -0.1861 0.1934 1.1288
H -2.2531 -0.3465 -0.0483
F 1.1631 2.5849 1.4887
H 4.1197 3.5759 3.9562
H 2.8960 -0.8520 2.2141
C 0.5767 -1.3361 -0.1252
H 2.6341 2.7131 4.3955
C 3.1702 3.1987 3.5860
C -1.7969 -0.8788 -0.8899
N -2.8851 -1.5892 -1.5586
C 0.4882 0.1353 0.2678
O -2.9745 -0.8134 -4.2666
H 1.8328 -2.9163 0.7472
H -2.4997 -2.1247 -2.3293
C 1.9050 1.4985 1.8629
C -0.0761 0.9789 -0.8767
H -1.7482 0.8197 -2.2419
C -3.9408 -0.7489 -2.0703
F 1.2600 1.0092 2.9657
C 1.9078 0.4711 0.7545
H 2.5874 4.0191 3.1792
H -1.2076 -2.3216 0.6011
H -0.5826 1.8565 -0.4751
H -4.9168 -1.2415 -1.9720
C -3.8256 -0.3803 -3.5287
SMILES: CSC(F)(F)[C@H]1CC[C@H]2C[C@H](NCC=O)CC[C@@H]21

39
C13H21F2NOS
H -3.4628 4.3109 -2.0044
H -0.9971 -0.4167 -3.0620
H -2.0202 0.1837 0.9325
F -2.3061 2.1203 -2.7361
C -1.1806 0.1121 0.2347
H 3.4266 -2.5876 1.9979
S -3.0230 2.6779 -0.2919
H 2.8101 -0.3290 1.3904
C -1.6133 0.5040 -1.1850
H -1.7118 -1.9146 -0.1559
H -3.8241 4.8858 -0.3655
C -3.1099 4.3425 -0.9786
H 1.2487 -1.5932 2.8280
H 1.2953 0.8804 2.5231
H 0.3068 -2.9774 0.9229
H 0.2341 0.5869 -2.3229
C -0.0053 -1.3363 -1.3165
C -1.8459 1.9722 -1.4559
C 4.1274 -2.1928 0.0199
C -0.0115 0.9168 0.7990
H 2.3707 -3.1229 0.6846
C -0.5568 -0.1302 -2.1099
C 1.0164 -1.1447 1.8505
O 5.2571 -2.5654 0.2201
H 3.8360 -1.7352 -0.9423
C 3.0099 -2.3035 1.0252
C 0.5015 0.2718 2.0821
H -0.3058 0.2304 2.8184
H 1.0559 -1.2079 -1.1182
C -0.0805 -1.9961 1.2060
H -0.1335 -2.2742 -1.8560
C -0.7855 -1.3559 0.0123
H 0.7974 0.9701 0.0685
H -2.5792 0.0290 -1.3734
F -0.6797 2.6824 -1.4335
H -0.8239 -2.1836 1.9856
H -2.1406 4.8280 -0.9224
H -0.3279 1.9400 0.9995
N 2.2311 -1.0781 1.0292
SMILES: CSC(F)(F)[C@H]1CC[C@H]2C[C@@H](NCC=O)CC[C@H]21

38
C14H19F2NS2
H 0.2590 0.0115 0.3513
C 3.6076 2.3766 1.2255
H -2.4139 1.3217 0.9859
C -1.4382 -1.2535 0.5486
H 1.2508 -5.2048 -1.8701
C -0.7957 -1.2262 -1.7756
H -1.0642 -1.6685 1.4815
H 1.2418 2.7207 -1.1756
S -2.7689 0.6312 -1.7631
H 1.1816 -3.5606 -1.1968
H -0.3852 0.9107 -1.7690
C -1.3302 1.2366 1.0875
C 0.8248 2.5474 0.9198
H 0.2320 -1.3237 -2.1283
C -0.6723 2.5823 0.7617
H -1.4578 -1.5072 -2.5940
H -2.7622 1.8889 -1.3066
H 0.5873 -4.9465 -0.2464
C 2.7754 2.3276 2.3401
S -0.9380 -4.3670 -2.0141
F -2.9832 -3.0845 -1.2440
F -1.8272 -3.8897 0.4059
H -2.5288 -1.1781 0.6017
H -1.0935 3.3474 1.4164
C -1.0598 0.2049 -1.2911
C 1.6692 2.6050 -0.1872
H -1.1314 0.9889 2.1332
C 0.6817 -4.5235 -1.2422
C -0.8258 0.0972 0.2220
H 3.2007 2.2249 3.3286
C 1.3974 2.4131 2.1863
H 4.6794 2.3072 1.3439
C 3.0509 2.5199 -0.0392
H 3.6891 2.5660 -0.9106
C -1.6938 -3.2719 -0.7948
N -1.0009 -2.0776 -0.5887
H -0.9154 2.8766 -0.2619
H 0.7576 2.3772 3.0594
SMILES: CSC(F)(F)N1C[C@H](CCc2ccccc2)[C@H](S)C1

33
C15H11F5OS
C -0.1567 0.6000 0.9252
C 1.9926 1.9815 -0.1905
H -0.7185 5.0090 -4.3084
H -0.6386 -4.5489 3.6486
H 0.8571 -2.5629 3.6900
F -2.6153 -3.0473 -1.1161
H -1.0989 5.6152 -2.6853
C -0.9255 -3.5718 0.4300
F -0.4716 4.5313 -0.3654
H 0.5853 5.6327 -3.2798
C -0.3586 5.0965 -3.2865
H -0.9837 0.0651 1.3691
C 1.1358 0.0922 1.0131
H -1.3661 2.2065 0.1882
C 0.7044 2.4953 -0.2906
S -0.1322 3.4087 -2.6932
C -0.3675 1.8008 0.2636
C 0.5391 -2.1099 1.6295
C -0.4887 -3.9662 2.7516
H 3.2029 0.3586 0.5550
C -1.6251 -3.9129 -0.8531
F -2.1674 -5.1322 -0.8255
C 2.2111 0.7757 0.4626
F -0.7900 -3.8692 -1.8980
C -1.1387 -4.3265 1.5756
H 2.8219 2.5216 -0.6222
H -1.7952 -5.1820 1.5474
H 0.0831 -1.8899 -0.4593
C -0.0839 -2.4640 0.4410
O 1.4230 -1.0616 1.7056
C 0.4470 3.7732 -1.0319
F 1.5716 4.5403 -1.0755
C 0.3471 -2.8589 2.7851
SMILES: CSC(F)(F)c1ccc(Oc2cccc(C(F)(F)F)c2)cc1